Conformers (computed, isolated molecules, atoms numbered as in the SMILES, hydrogens last, machine-learned potential, ±0.004 eV)

**C[C@]1(C(=O)O)SNC[C@@H]1C#N**

conformer,shape,energy above the lowest (eV)
1,C1-C2-C3-O4 157°; C2-C3-O5-H15 -175°,0.000
2,C1-C2-C3-O4 152°; C2-C3-O5-H15 -175°,0.004
3,C1-C2-C3-O4 131°; C2-C3-O5-H15 -176°,0.021
4,C1-C2-C3-O4 -34°; C2-C3-O5-H15 176°,0.091
5,C1-C2-C3-O4 65°; C2-C3-O5-H15 -8°,0.159

**C[C@]1(C(=O)OC(=O)c2ccc3ccnnc3c2)CCCC[C@H]1C#N**

conformer,shape,energy above the lowest (eV)
1,C1-C2-C3-O4 -83°; C2-C3-O5-C6 153°; C3-O5-C6-O7 -28°; O5-C6-C8-C9 5°; C1 on C2 equatorial; C3 on C2 axial; C23 on C22 equatorial,0.000
2,C1-C2-C3-O4 122°; C2-C3-O5-C6 -144°; C3-O5-C6-O7 31°; O5-C6-C8-C9 -174°; C1 on C2 equatorial; C3 on C2 axial; C23 on C22 equatorial,0.012
3,C1-C2-C3-O4 -110°; C2-C3-O5-C6 -147°; C3-O5-C6-O7 26°; O5-C6-C8-C9 -8°; C1 on C2 equatorial; C3 on C2 axial; C23 on C22 equatorial,0.028

**C[C@]1(C(=O)OC(=O)c2ccc3ccnnc3c2)CCCC[C@@H]1C#N**

conformer,shape,energy above the lowest (eV)
1,C1-C2-C3-O4 100°; C2-C3-O5-C6 152°; C3-O5-C6-O7 -36°; O5-C6-C8-C9 173°; C1 on C2 equatorial; C3 on C2 axial; C23 on C22 axial,0.000
2,C1-C2-C3-O4 -99°; C2-C3-O5-C6 -151°; C3-O5-C6-O7 34°; O5-C6-C8-C9 -174°; C1 on C2 equatorial; C3 on C2 axial; C23 on C22 axial,0.029
3,C1-C2-C3-O4 103°; C2-C3-O5-C6 -148°; C3-O5-C6-O7 27°; O5-C6-C8-C9 6°; C1 on C2 equatorial; C3 on C2 axial; C23 on C22 axial,0.042
4,C1-C2-C3-O4 -104°; C2-C3-O5-C6 147°; C3-O5-C6-O7 -32°; O5-C6-C8-C9 -5°; C1 on C2 equatorial; C3 on C2 axial; C23 on C22 axial,0.063
5,C1-C2-C3-O4 -167°; C2-C3-O5-C6 -166°; C3-O5-C6-O7 48°; O5-C6-C8-C9 13°; C1 on C2 axial; C3 on C2 equatorial; C23 on C22 equatorial,0.101